**Computed geometry (isolated molecules, Å, at the energy minimum)**

24
C10H11NO2
H -2.3433 -1.2044 -0.1744
N 2.4712 -0.0690 0.2075
C -1.0317 -1.2735 -1.9574
C 1.4189 -1.3871 -1.5003
H -0.8184 0.5868 0.0890
H -0.0278 2.3754 4.2676
C -2.1731 -0.3164 -2.1997
H -2.9680 -2.2719 -1.5146
O -0.3222 0.4072 2.6462
H 3.5024 -1.3867 -0.9848
C 1.2835 0.4397 0.4608
H -0.8317 -1.9852 -2.7454
C 2.5241 -0.9752 -0.7759
C 0.1082 0.1149 -0.2000
H 0.5021 3.3962 2.9038
C 0.6600 2.4598 3.4344
C 0.4533 1.3096 2.4984
H -2.6768 -0.3811 -3.1514
H 1.6880 2.4523 3.7905
H 1.5273 -2.1282 -2.2796
C 0.1681 -0.8370 -1.2126
C -2.3451 -1.4387 -1.2288
H -2.0636 0.6836 -1.8072
O 1.2946 1.4286 1.4338
SMILES: CC(=O)Oc1cc(C2CC2)ccn1

29
C10H16N2O
H 1.2635 -2.0283 -0.2473
H 0.4428 0.3138 -2.6317
H -0.8575 -1.2236 -0.8728
C 1.4539 -1.4505 2.3224
H 1.2683 1.7181 -1.9324
H 2.8080 -1.9335 3.8821
H 0.0026 1.5212 0.1150
N 1.8060 -0.1233 -1.0401
C -0.3061 0.8468 -0.6892
H 2.8220 -0.2053 3.4750
H -2.9336 0.5728 0.2611
H 1.4656 -0.9126 4.3752
O 0.6824 -2.3967 2.2733
H -3.5861 1.9901 -0.5589
C -2.1355 0.5577 -2.3469
C -2.5749 -0.1382 -3.2285
H -1.4159 2.3817 -1.6737
C 2.1935 -1.0861 3.5863
H -2.2975 2.1791 0.6393
C -0.3561 -0.5792 -0.1478
C 1.1202 -0.9639 -0.0617
H 2.3356 -0.6733 -1.6973
C 0.8264 0.7485 -1.7034
H 2.4016 0.0437 1.2650
H -2.9671 -0.7433 -4.0077
C -1.6212 1.3916 -1.2560
C -2.6779 1.5435 -0.1598
N 1.6872 -0.6619 1.2472
H -0.8499 -0.6889 0.8136
SMILES: C#C[C@@H](C)[C@@H]1CN[C@@H](NC(C)=O)C1

29
C10H16N2O
H 0.9987 -1.4684 1.1035
H 2.2927 0.2479 4.9407
C 0.9962 -0.4197 0.7978
N 1.8531 -0.1654 -0.3593
H -1.0917 -0.7248 -5.5588
C 1.7487 0.9127 4.2734
H 2.5093 -0.9189 -0.4903
C -1.5175 0.2008 -1.9667
C 1.1044 0.0792 3.1929
H 0.9656 1.3963 4.8522
C -2.9043 -0.2178 -1.4770
C -0.3999 -0.4264 -1.1334
H -0.4748 -1.5154 -1.2167
H -0.5305 1.0501 0.4346
H -3.0097 -1.3010 -1.5259
H -3.0565 0.0991 -0.4469
H 0.9853 1.0684 -1.8377
H 2.4287 1.6666 3.8835
H 1.3912 -0.5496 -2.3977
C -1.3480 -0.1433 -3.3821
C -0.4086 -0.0329 0.3398
O 0.2871 -0.7926 3.4470
H -1.4258 1.2881 -1.8752
C -1.2082 -0.4589 -4.5377
C 1.0049 0.0131 -1.5506
H 2.1704 1.0578 1.7194
H -1.1679 -0.5224 0.9433
H -3.6808 0.2274 -2.0955
N 1.4880 0.3500 1.9235
SMILES: C#C[C@@H](C)[C@H]1CN[C@@H](NC(C)=O)C1